Calculated effects of one substituent (gas phase, 298.15 K, ±0.6 kcal/mol):

Addition of hydrogen cyanide to the carbonyl group with C#N

substituent: molecule; product; reaction enthalpy (kcal/mol)
cyclopropyl: C#CCC(=O)c1cccc(C2CC2)c1; C#CCC(O)(C#N)c1cccc(C2CC2)c1; -8.5
carbamoyl: C#CCC(=O)c1cccc(C(N)=O)c1; C#CCC(O)(C#N)c1cccc(C(N)=O)c1; -9.3
benzyl: C#CCC(=O)c1cccc(Cc2ccccc2)c1; C#CCC(O)(C#N)c1cccc(Cc2ccccc2)c1; -9.0
phenyl: C#CCC(=O)c1cccc(-c2ccccc2)c1; C#CCC(O)(C#N)c1cccc(-c2ccccc2)c1; -9.4
acetamido: C#CCC(=O)c1cccc(NC(C)=O)c1; C#CCC(O)(C#N)c1cccc(NC(C)=O)c1; -8.9
chloro: C#CCC(=O)c1cccc(Cl)c1; C#CCC(O)(C#N)c1cccc(Cl)c1; -9.6
nitro: C#CCC(=O)c1cccc([N+](=O)[O-])c1; C#CCC(O)(C#N)c1cccc([N+](=O)[O-])c1; -9.2
bromo: C#CCC(=O)c1cccc(Br)c1; C#CCC(O)(C#N)c1cccc(Br)c1; -9.5
isopropyl: C#CCC(=O)c1cccc(C(C)C)c1; C#CCC(O)(C#N)c1cccc(C(C)C)c1; -9.4
dimethylamino: C#CCC(=O)c1cccc(N(C)C)c1; C#CCC(O)(C#N)c1cccc(N(C)C)c1; -9.2
methylsulfonyl: C#CCC(=O)c1cccc(S(C)(=O)=O)c1; C#CCC(O)(C#N)c1cccc(S(C)(=O)=O)c1; -9.4
ethynyl: C#CCC(=O)c1cccc(C#C)c1; C#CCC(O)(C#N)c1cccc(C#C)c1; -9.4
H: C#CCC(=O)c1ccccc1; C#CCC(O)(C#N)c1ccccc1; -9.5
fluoro: C#CCC(=O)c1cccc(F)c1; C#CCC(O)(C#N)c1cccc(F)c1; -9.3
cyano: C#CCC(=O)c1cccc(C#N)c1; C#CCC(O)(C#N)c1cccc(C#N)c1; -9.4
hydroxy: C#CCC(=O)c1cccc(O)c1; C#CCC(O)(C#N)c1cccc(O)c1; -9.3
ethyl: C#CCC(=O)c1cccc(CC)c1; C#CCC(O)(C#N)c1cccc(CC)c1; -9.4
methoxycarbonyl: C#CCC(=O)c1cccc(C(=O)OC)c1; C#CCC(O)(C#N)c1cccc(C(=O)OC)c1; -9.3
amino: C#CCC(=O)c1cccc(N)c1; C#CCC(O)(C#N)c1cccc(N)c1; -9.6
tert-butyl: C#CCC(=O)c1cccc(C(C)(C)C)c1; C#CCC(O)(C#N)c1cccc(C(C)(C)C)c1; -9.3
mercapto: C#CCC(=O)c1cccc(S)c1; C#CCC(O)(C#N)c1cccc(S)c1; -9.5
vinyl: C#CCC(=O)c1cccc(C=C)c1; C#CCC(O)(C#N)c1cccc(C=C)c1; -9.4
carboxy: C#CCC(=O)c1cccc(C(=O)O)c1; C#CCC(O)(C#N)c1cccc(C(=O)O)c1; -9.2
methylthio: C#CCC(=O)c1cccc(SC)c1; C#CCC(O)(C#N)c1cccc(SC)c1; -9.4
methyl: C#CCC(=O)c1cccc(C)c1; C#CCC(O)(C#N)c1cccc(C)c1; -9.5
aminomethyl: C#CCC(=O)c1cccc(CN)c1; C#CCC(O)(C#N)c1cccc(CN)c1; -8.8
methoxy: C#CCC(=O)c1cccc(OC)c1; C#CCC(O)(C#N)c1cccc(OC)c1; -9.2
acetoxy: C#CCC(=O)c1cccc(OC(C)=O)c1; C#CCC(O)(C#N)c1cccc(OC(C)=O)c1; -9.8
trifluoromethyl: C#CCC(=O)c1cccc(C(F)(F)F)c1; C#CCC(O)(C#N)c1cccc(C(F)(F)F)c1; -9.3
hydroxymethyl: C#CCC(=O)c1cccc(CO)c1; C#CCC(O)(C#N)c1cccc(CO)c1; -9.4

Hydrogenation of the C=O bond with [H][H]

trimethylsilyl: C[Si](C)(C)C(C=O)CC#N; C[Si](C)(C)C(CO)CC#N; -15.2
H: N#CCCC=O; N#CCCCO; -18.2
vinyl: C=CC(C=O)CC#N; C=CC(CO)CC#N; -19.0
4-pyridyl: N#CCC(C=O)c1ccncc1; N#CCC(CO)c1ccncc1; -18.8
phenoxy: N#CCC(C=O)Oc1ccccc1; N#CCC(CO)Oc1ccccc1; -22.1
acetamido: CC(=O)NC(C=O)CC#N; CC(=O)NC(CO)CC#N; -20.4

Oxime formation with NO

ethyl: C=CCC(=O)CC; C=CCC(CC)=NO + O; -10.4
H: C=CCC=O; C=CCC=NO + O; -13.3
propargyl: C#CCC(=O)CC=C; C#CCC(CC=C)=NO + O; -11.4
benzyl: C=CCC(=O)Cc1ccccc1; C=CCC(Cc1ccccc1)=NO + O; -11.7
ethynyl: C#CC(=O)CC=C; C#CC(CC=C)=NO + O; -13.2
methoxymethyl: C=CCC(=O)COC; C=CCC(COC)=NO + O; -11.9
2-hydroxyethyl: C=CCC(=O)CCO; C=CCC(CCO)=NO + O; -10.1